Electron affinities of radicals (computed, isolated molecules, 298.15 K, ±3 kJ/mol)

radical: anion | electron affinity (kJ/mol)
O=S(=O)([N]Cc1ccccc1)c1cccc(O)c1: O=S(=O)([N-]Cc1ccccc1)c1cccc(O)c1 | 322.9
[O]c1cccc(S(=O)(=O)NCc2ccccc2)c1: O=S(=O)(NCc1ccccc1)c1cccc([O-])c1 | 282.0